Molecules in contact (calculated, gas phase, best geometry found, against the relaxed molecules far apart, machine-learned potential, ±0.004 eV)

{"pair": "C=C with ClCl", "energy_gained_on_contact_ev": 0.112, "closest_contact": "C···Cl 3.11 Å"}
{"pair": "FCCCF with CBr", "energy_gained_on_contact_ev": 0.145, "closest_contact": "F···H 2.44 Å"}
{"pair": "CBSC with CC(C)=O", "energy_gained_on_contact_ev": 0.220, "closest_contact": "H···O 2.47 Å"}
{"pair": "c1cc[nH+]cc1 with CO", "energy_gained_on_contact_ev": 0.811, "closest_contact": "H···O 1.65 Å"}